## Calculated proton affinities (gas phase, 298.15 K, from a machine-learned potential, ±2 kJ/mol)

### FC1CC(S)(Cl)CCS1

ion formed: atom; proton affinity (kJ/mol)
FC1CC(S)(Cl)CC[SH+]1: S; 802.2

### FC1CC1(S)SCBr

FC1CC1(S)[SH+]CBr: S; 795.8
FC1CC1([SH2+])SCBr: S; 789.0

### FC1CCC2CCCNC2C1

FC1CCC2CCC[NH2+]C2C1: N; 973.2

### FC1CCCC2OCC12

FC1CCCC2[OH+]CC12: O; 846.3